**Computed conformers (isolated molecules, atoms numbered as in the SMILES, hydrogens last, ±0.4 kJ/mol)**

**CNC#Cc1cccc([P@](C)[C@@H](S)C(N)=O)c1**

conformer: shape | energy above the lowest (kJ/mol)
1: C8-C9-P10-C11 12°; C9-P10-C12-S13 -89°; P10-C12-S13-H29 177°; P10-C12-C14-N15 -99°; C12-C14-N15-H30 166° | 0.00
2: C8-C9-P10-C11 -167°; C9-P10-C12-S13 -89°; P10-C12-S13-H29 176°; P10-C12-C14-N15 -98°; C12-C14-N15-H30 165° | 0.00
3: C8-C9-P10-C11 11°; C9-P10-C12-S13 -89°; P10-C12-S13-H29 176°; P10-C12-C14-N15 -99°; C12-C14-N15-H30 166° | 0.18
4: C8-C9-P10-C11 -164°; C9-P10-C12-S13 -86°; P10-C12-S13-H29 -25°; P10-C12-C14-N15 -99°; C12-C14-N15-H30 167° | 0.97
5: C8-C9-P10-C11 -164°; C9-P10-C12-S13 -85°; P10-C12-S13-H29 -26°; P10-C12-C14-N15 -99°; C12-C14-N15-H30 12° | 4.65

**CNC#Cc1cnc(S)c(Br)c1**

1: N7-C8-S9-H18 0° | 0.00
2: N7-C8-S9-H18 180° | 3.32

19
CNC#Cc1cnc(S)c(Br)c1 conformer 1, 0.00 kJ/mol
C 0.87 -3.97 -1.02
N 0.97 -2.76 -1.83
C 0.59 -1.61 -1.23
C 0.30 -0.59 -0.65
C -0.04 0.63 0.01
C 0.94 1.59 0.30
N 0.69 2.75 0.91
C -0.56 3.01 1.29
S -0.87 4.54 2.10
C -1.60 2.11 1.05
Br -3.36 2.53 1.60
C -1.34 0.92 0.41
H -0.15 -4.18 -0.70
H 1.49 -3.85 -0.14
H 1.24 -4.81 -1.60
H 0.60 -2.86 -2.76
H 1.97 1.42 0.01
H 0.41 4.90 2.03
H -2.14 0.22 0.22

19
CNC#Cc1cnc(S)c(Br)c1 conformer 2, 3.32 kJ/mol
C 2.06 0.30 -3.63
N 2.60 0.21 -2.28
C 1.71 0.04 -1.29
C 0.88 -0.05 -0.40
C -0.07 -0.17 0.64
C -0.07 -1.27 1.51
N -0.94 -1.43 2.50
C -1.89 -0.51 2.69
S -2.95 -0.90 4.04
C -1.98 0.62 1.87
Br -3.30 1.94 2.10
C -1.06 0.79 0.85
H 1.34 1.12 -3.66
H 1.56 -0.61 -3.96
H 2.87 0.53 -4.32
H 3.40 -0.40 -2.20
H 0.67 -2.05 1.39
H -3.73 0.19 3.94
H -1.11 1.66 0.21

**CNC#Cc1ncnnc1NC(=O)N[C@H]1CCCC[C@H]1O**

1: N9-C10-N11-C12 -2°; C10-N11-C12-O13 -176°; N11-C12-N14-C15 -175°; C12-N14-C15-C16 156°; C19-C20-O21-H39 179°; N14 on C15 equatorial; O21 on C20 axial; hydrogen bond N14-H···N9 1.93 Å | 0.00
2: N9-C10-N11-C12 0°; C10-N11-C12-O13 -176°; N11-C12-N14-C15 -173°; C12-N14-C15-C16 92°; C19-C20-O21-H39 79°; N14 on C15 axial; O21 on C20 equatorial; hydrogen bond N14-H···N9 1.90 Å | 3.45
3: N9-C10-N11-C12 -2°; C10-N11-C12-O13 -178°; N11-C12-N14-C15 -176°; C12-N14-C15-C16 85°; C19-C20-O21-H39 -72°; N14 on C15 equatorial; O21 on C20 axial; hydrogen bond N14-H···N9 1.96 Å | 3.83
4: N9-C10-N11-C12 -129°; C10-N11-C12-O13 7°; N11-C12-N14-C15 -176°; C12-N14-C15-C16 156°; C19-C20-O21-H39 137°; N14 on C15 axial; O21 on C20 equatorial; hydrogen bond N2-H···O21 1.97 Å; hydrogen bond O21-H···O13 1.86 Å | 4.68
5: N9-C10-N11-C12 -129°; C10-N11-C12-O13 9°; N11-C12-N14-C15 173°; C12-N14-C15-C16 170°; C19-C20-O21-H39 -115°; N14 on C15 equatorial; O21 on C20 axial; hydrogen bond O21-H···N2 2.05 Å | 26.32

**CNC#Cc1ncnnc1NC(=O)N[C@H]1CCCC[C@@H]1O**

1: N9-C10-N11-C12 -1°; C10-N11-C12-O13 180°; N11-C12-N14-C15 176°; C12-N14-C15-C16 -60°; C19-C20-O21-H39 -176°; N14 on C15 equatorial; O21 on C20 equatorial; hydrogen bond N14-H···N9 1.92 Å | 0.00
2: N9-C10-N11-C12 0°; C10-N11-C12-O13 179°; N11-C12-N14-C15 176°; C12-N14-C15-C16 -60°; C19-C20-O21-H39 -176°; N14 on C15 equatorial; O21 on C20 equatorial; hydrogen bond N14-H···N9 1.92 Å | 0.71
3: N9-C10-N11-C12 -2°; C10-N11-C12-O13 -178°; N11-C12-N14-C15 -176°; C12-N14-C15-C16 169°; C19-C20-O21-H39 -168°; hydrogen bond N14-H···N9 1.93 Å; hydrogen bond O21-H···O13 1.88 Å | 8.36
4: N9-C10-N11-C12 1°; C10-N11-C12-O13 179°; N11-C12-N14-C15 177°; C12-N14-C15-C16 -56°; C19-C20-O21-H39 -179°; hydrogen bond N14-H···N9 1.92 Å | 26.86
5: N9-C10-N11-C12 -1°; C10-N11-C12-O13 -179°; N11-C12-N14-C15 178°; C12-N14-C15-C16 -57°; C19-C20-O21-H39 -178°; hydrogen bond N14-H···N9 1.92 Å | 26.87

**CN/C(=C(/NC(C)=O)C1CCC1)C1(N)CCCCCC1**

1: C1-N2-C3-C4 52°; C3-C4-N5-C6 128°; C4-N5-C6-C7 -178°; C3-C4-C9-C10 48°; N2-C3-C13-N14 -141°; hydrogen bond N5-H···N14 1.96 Å | 0.00
2: C1-N2-C3-C4 -105°; C3-C4-N5-C6 127°; C4-N5-C6-C7 -176°; C3-C4-C9-C10 49°; N2-C3-C13-N14 -140°; hydrogen bond N5-H···N14 1.98 Å | 0.17
3: C1-N2-C3-C4 -67°; C3-C4-N5-C6 -134°; C4-N5-C6-C7 178°; C3-C4-C9-C10 -36°; N2-C3-C13-N14 142°; hydrogen bond N5-H···N14 1.95 Å | 3.78
4: C1-N2-C3-C4 106°; C3-C4-N5-C6 -119°; C4-N5-C6-C7 179°; C3-C4-C9-C10 -159°; N2-C3-C13-N14 -5° | 15.45
5: C1-N2-C3-C4 -70°; C3-C4-N5-C6 -135°; C4-N5-C6-C7 176°; C3-C4-C9-C10 -39°; N2-C3-C13-N14 -164°; hydrogen bond N5-H···N14 1.92 Å | 17.57

**CN/C(=C/C(C)=O)[C@H]1C[C@H]2COC[C@@H]2CN1CN**

1: C1-N2-C3-C4 9°; C3-C4-C5-C6 -173°; N2-C3-C8-C9 -71°; C15-N16-C17-N18 -68°; N16-C17-N18-H40 -59°; C3 on C8 equatorial; C11 on C10 equatorial; C13 on C14 equatorial; C17 on N16 equatorial; hydrogen bond N18-H···O7 2.29 Å | 0.00
2: C1-N2-C3-C4 5°; C3-C4-C5-C6 177°; N2-C3-C8-C9 -82°; C15-N16-C17-N18 -64°; N16-C17-N18-H40 156°; C3 on C8 equatorial; C11 on C10 equatorial; C13 on C14 equatorial; C17 on N16 equatorial | 5.66
3: C1-N2-C3-C4 0°; C3-C4-C5-C6 173°; N2-C3-C8-C9 -89°; C15-N16-C17-N18 69°; N16-C17-N18-H40 76°; C3 on C8 equatorial; C11 on C10 equatorial; C13 on C14 equatorial; C17 on N16 equatorial | 5.85
4: C1-N2-C3-C4 6°; C3-C4-C5-C6 173°; N2-C3-C8-C9 -94°; C15-N16-C17-N18 98°; N16-C17-N18-H40 -180°; C3 on C8 equatorial; C11 on C10 equatorial; C13 on C14 equatorial; C17 on N16 equatorial | 10.57